Calculated enthalpies of isomers (isolated molecules, 298.15 K)

**C13H24N2O2 (±0.3 kcal/mol)**

isomer	relative enthalpy (kcal/mol)
CC(=O)N[C@@H]1CO[C@H](CNC2CCCCC2)C1	0.0
CC(=O)N[C@@H]1CO[C@@H](CNC2CCCCC2)C1	1.7

**C6H10F2O (±0.19 kcal/mol)**

isomer	relative enthalpy (kcal/mol)
COC[C@@H]1C[C@H]1C(F)F	0.0
COC[C@@H]1C[C@@H]1C(F)F	1.1

**C6H7FO4 (±0.2 kcal/mol)**

isomer	relative enthalpy (kcal/mol)
COC(=O)[C@@H]1C[C@@H](F)OC1=O	0.0
COC(=O)[C@@H]1C[C@H](F)OC1=O	2.1

**C8H17ClOSi (±0.2 kcal/mol)**

isomer	relative enthalpy (kcal/mol)
C[Si](C)(C)[C@@H](Cl)CC[C@@H]1CO1	0.0
C[Si](C)(C)[C@@H](Cl)CC[C@H]1CO1	0.1

**C6H8BN3O4 (±0.6 kcal/mol)**

isomer	relative enthalpy (kcal/mol)
O=C(O)c1cncc(CNB(O)O)n1	0.0
CC(=O)c1c(N)nn(B(O)O)c1C=O	15.4
CC(=O)OB(O)/C(N)=C/c1ncno1	42.4
NC(=O)ONc1cnccc1B(O)O	46.5
COC(=O)Cc1cnnc(B(O)O)n1	47.4
COC(=O)OB(O)c1cnnc(C)n1	48.7

**C17H24N2O2S (±0.3 kcal/mol)**

isomer	relative enthalpy (kcal/mol)
NS(=O)(=O)/C(=C/c1ccnc2c1CCCC2)C1CCCCC1	0.0
NS(=O)(=O)/C(=C\c1ccnc2c1CCCC2)C1CCCCC1	0.7

**C20H23FN2 (±0.3 kcal/mol)**

isomer	relative enthalpy (kcal/mol)
C#Cc1ccc(F)cc1CCCN1CC[C@@H]2CNC[C@]2(C#C)C1	0.0
C#Cc1ccc(F)cc1CCCN1CC[C@@H]2CNC[C@@]2(C#C)C1	0.3

**C15H20N6O2 (±0.3 kcal/mol)**

isomer	relative enthalpy (kcal/mol)
CN(c1cc2nnncc2cn1)[C@@H]1C[C@@H](/C=N/O)CCCCO1	0.0
CN(c1cc2nnncc2cn1)[C@@H]1C[C@@H](/C=N\O)CCCCO1	0.7
CN(c1cc2nnncc2cn1)[C@@H]1C[C@H](/C=N/O)CCCCO1	1.4
CN(c1cc2nnncc2cn1)[C@@H]1C[C@H](/C=N\O)CCCCO1	2.0